## Conformers, computed (isolated molecules, atoms numbered as in the SMILES, hydrogens last, ±0.1 kcal/mol)

### CC(C)N(C(=O)[C@H](N)C(N)=O)c1cncnc1

| conformer | shape | energy above the lowest (kcal/mol) |
| --- | --- | --- |
| 1 | C1-C2-N4-C5 -127°; C2-N4-C5-O6 5°; N4-C5-C7-N8 -145°; C5-C7-N8-H26 86°; C5-C7-C9-N10 140° | 0.00 |
| 2 | C1-C2-N4-C5 128°; C2-N4-C5-O6 4°; N4-C5-C7-N8 -149°; C5-C7-N8-H26 -28°; C5-C7-C9-N10 138°; hydrogen bond N8-H···O6 2.22 Å | 0.05 |
| 3 | C1-C2-N4-C5 -70°; C2-N4-C5-O6 8°; N4-C5-C7-N8 -153°; C5-C7-N8-H26 -28°; C5-C7-C9-N10 140°; hydrogen bond N8-H···O6 2.22 Å | 1.60 |
| 4 | C1-C2-N4-C5 146°; C2-N4-C5-O6 0°; N4-C5-C7-N8 29°; C5-C7-N8-H26 -121°; C5-C7-C9-N10 -48°; hydrogen bond N8-H···O11 2.14 Å; hydrogen bond N10-H···O6 2.21 Å | 2.94 |

### CC(C)N(C(=O)[C@H]1CCC[C@@H]2NCC[C@H]3OCC[C@]321)c1cnno1

| conformer | shape | energy above the lowest (kcal/mol) |
| --- | --- | --- |
| 1 | C1-C2-N4-C5 108°; C2-N4-C5-O6 173°; N4-C5-C7-C8 86°; C2-N4-C20-C21 -168°; C5 on C7 equatorial; N12 on C11 axial; C18 on C19 axial; C15 on C19 equatorial; C10 on C11 equatorial; O16 on C15 axial; C18 on C19 equatorial; C7 on C19 axial | 0.00 |
| 2 | C1-C2-N4-C5 -61°; C2-N4-C5-O6 -3°; N4-C5-C7-C8 115°; C2-N4-C20-C21 -66°; C5 on C7 equatorial; N12 on C11 axial; C18 on C19 axial; C15 on C19 equatorial; C10 on C11 equatorial; O16 on C15 axial; C18 on C19 equatorial; C7 on C19 axial | 0.54 |
| 3 | C1-C2-N4-C5 152°; C2-N4-C5-O6 -6°; N4-C5-C7-C8 101°; C2-N4-C20-C21 112°; C5 on C7 axial; N12 on C11 equatorial; C18 on C19 equatorial; C15 on C19 axial; C10 on C11 axial; O16 on C15 equatorial; C18 on C19 axial; C7 on C19 equatorial | 3.29 |
| 4 | C1-C2-N4-C5 81°; C2-N4-C5-O6 6°; N4-C5-C7-C8 93°; C2-N4-C20-C21 -112°; C5 on C7 axial; N12 on C11 equatorial; C18 on C19 equatorial; C15 on C19 axial; C10 on C11 axial; O16 on C15 equatorial; C18 on C19 axial; C7 on C19 equatorial | 3.36 |
| 5 | C1-C2-N4-C5 -62°; C2-N4-C5-O6 -3°; N4-C5-C7-C8 108°; C2-N4-C20-C21 120°; C5 on C7 axial; N12 on C11 equatorial; C18 on C19 equatorial; C15 on C19 axial; C10 on C11 axial; O16 on C15 equatorial; C18 on C19 axial; C7 on C19 equatorial | 5.08 |

### CC(C)N(C(=O)CNN)[C@H]1CN[C@H](N)[C@@](F)(S(C)(=O)=O)C1

| conformer | shape | energy above the lowest (kcal/mol) |
| --- | --- | --- |
| 1 | C1-C2-N4-C5 -65°; C2-N4-C5-O6 1°; N4-C5-C7-N8 -71°; C5-C7-N8-N9 -170°; C7-N8-N9-H32 -83°; N4 on C10 equatorial; N14 on C13 equatorial; F16 on C15 axial; S17 on C15 equatorial | 0.00 |
| 2 | C1-C2-N4-C5 -115°; C2-N4-C5-O6 -178°; N4-C5-C7-N8 -80°; C5-C7-N8-N9 -57°; C7-N8-N9-H32 26°; N4 on C10 equatorial; N14 on C13 equatorial; F16 on C15 axial; S17 on C15 equatorial | 0.30 |
| 3 | C1-C2-N4-C5 -112°; C2-N4-C5-O6 -179°; N4-C5-C7-N8 171°; C5-C7-N8-N9 -67°; C7-N8-N9-H32 -157°; N4 on C10 equatorial; N14 on C13 equatorial; F16 on C15 axial; S17 on C15 equatorial | 0.94 |
| 4 | C1-C2-N4-C5 128°; C2-N4-C5-O6 -174°; N4-C5-C7-N8 -78°; C5-C7-N8-N9 -170°; C7-N8-N9-H32 33°; N4 on C10 equatorial; N14 on C13 equatorial; F16 on C15 axial; S17 on C15 equatorial | 3.68 |
| 5 | C1-C2-N4-C5 -76°; C2-N4-C5-O6 -179°; N4-C5-C7-N8 159°; C5-C7-N8-N9 -60°; C7-N8-N9-H32 42°; N4 on C10 equatorial; N14 on C13 equatorial; F16 on C15 axial; S17 on C15 equatorial; hydrogen bond N14-H···O20 2.10 Å | 3.81 |

### CC(C)N(C(=O)CNN)[C@H]1CN[C@@H](N)[C@@](F)(S(C)(=O)=O)C1

| conformer | shape | energy above the lowest (kcal/mol) |
| --- | --- | --- |
| 1 | C1-C2-N4-C5 122°; C2-N4-C5-O6 -178°; N4-C5-C7-N8 171°; C5-C7-N8-N9 135°; C7-N8-N9-H32 147°; N4 on C10 equatorial; N14 on C13 axial; F16 on C15 axial; S17 on C15 equatorial; hydrogen bond N8-H···O6 2.06 Å; hydrogen bond N14-H···O20 2.12 Å | 0.00 |
| 2 | C1-C2-N4-C5 79°; C2-N4-C5-O6 -180°; N4-C5-C7-N8 -158°; C5-C7-N8-N9 63°; C7-N8-N9-H32 -86°; N4 on C10 equatorial; N14 on C13 axial; F16 on C15 axial; S17 on C15 equatorial | 0.47 |
| 3 | C1-C2-N4-C5 82°; C2-N4-C5-O6 180°; N4-C5-C7-N8 -159°; C5-C7-N8-N9 63°; C7-N8-N9-H32 157°; N4 on C10 equatorial; N14 on C13 axial; F16 on C15 axial; S17 on C15 equatorial | 0.70 |
| 4 | C1-C2-N4-C5 63°; C2-N4-C5-O6 1°; N4-C5-C7-N8 -177°; C5-C7-N8-N9 -72°; C7-N8-N9-H32 79°; N4 on C10 equatorial; N14 on C13 axial; F16 on C15 axial; S17 on C15 equatorial | 2.75 |
| 5 | C1-C2-N4-C5 114°; C2-N4-C5-O6 170°; N4-C5-C7-N8 -57°; C5-C7-N8-N9 -64°; C7-N8-N9-H32 -30°; N4 on C10 equatorial; N14 on C13 axial; F16 on C15 axial; S17 on C15 equatorial | 2.87 |

### CC(C)N(C(=O)N[C@H]1SCC[C@H]1Oc1cscn1)c1ncco1

| conformer | shape | energy above the lowest (kcal/mol) |
| --- | --- | --- |
| 1 | C1-C2-N4-C5 -126°; C2-N4-C5-O6 -4°; N4-C5-N7-C8 173°; C5-N7-C8-S9 130°; C11-C12-O13-C14 180°; hydrogen bond N7-H···N20 1.85 Å | 0.00 |
| 2 | C1-C2-N4-C5 126°; C2-N4-C5-O6 3°; N4-C5-N7-C8 -174°; C5-N7-C8-S9 89°; C11-C12-O13-C14 -94°; hydrogen bond N7-H···N20 1.87 Å | 1.22 |
| 3 | C1-C2-N4-C5 -148°; C2-N4-C5-O6 2°; N4-C5-N7-C8 171°; C5-N7-C8-S9 144°; C11-C12-O13-C14 -155° | 1.49 |
| 4 | C1-C2-N4-C5 -62°; C2-N4-C5-O6 -1°; N4-C5-N7-C8 172°; C5-N7-C8-S9 167°; C11-C12-O13-C14 -89°; hydrogen bond N7-H···N20 1.86 Å | 2.24 |
| 5 | C1-C2-N4-C5 -69°; C2-N4-C5-O6 3°; N4-C5-N7-C8 -171°; C5-N7-C8-S9 91°; C11-C12-O13-C14 -76° | 4.79 |

### CC(C)N(C(=O)Nc1c[nH]cc1[Si](C)(C)C)c1cccnc1

| conformer | shape | energy above the lowest (kcal/mol) |
| --- | --- | --- |
| 1 | C1-C2-N4-C5 -85°; C2-N4-C5-O6 -8°; N4-C5-N7-C8 177°; C5-N7-C8-C9 -7°; C11-C12-Si13-C14 -131° | 0.00 |
| 2 | C1-C2-N4-C5 -149°; C2-N4-C5-O6 6°; N4-C5-N7-C8 -177°; C5-N7-C8-C9 -2°; C11-C12-Si13-C14 -120° | 0.01 |
| 3 | C1-C2-N4-C5 67°; C2-N4-C5-O6 0°; N4-C5-N7-C8 -179°; C5-N7-C8-C9 8°; C11-C12-Si13-C14 -106° | 1.47 |
| 4 | C1-C2-N4-C5 -59°; C2-N4-C5-O6 -3°; N4-C5-N7-C8 178°; C5-N7-C8-C9 10°; C11-C12-Si13-C14 21° | 1.56 |
| 5 | C1-C2-N4-C5 -138°; C2-N4-C5-O6 5°; N4-C5-N7-C8 -177°; C5-N7-C8-C9 123°; C11-C12-Si13-C14 32° | 2.48 |